Calculated tautomers (gas phase, 298.15 K, from a machine-learned potential, ±0.4 kcal/mol):

tautomer A,tautomer B,ΔH (A to B) (kcal/mol),ΔG (A to B) (kcal/mol)
C=C(O)NC1CCS1,CC(=O)NC1CCS1,-22.4,-23.6
CC(O)=NC1CCS1,CC(=O)NC1CCS1,-11.4,-12.6
OC(O)=CC(O)c1ccccc1,O=C(O)CC(O)c1ccccc1,-23.9,-23.9